Computed conformers (gas phase, atoms numbered as in the SMILES, hydrogens last, from a machine-learned potential, ±0.4 kJ/mol)

**COC1(S)CCCCCC1**

conformer	shape	relative energy (kJ/mol)
1	C1-O2-C3-S4 -66°; O2-C3-S4-H14 -69°	0.00
2	C1-O2-C3-S4 64°; O2-C3-S4-H14 66°	1.65
3	C1-O2-C3-S4 67°; O2-C3-S4-H14 -79°	5.28
4	C1-O2-C3-S4 -65°; O2-C3-S4-H14 86°	5.97
5	C1-O2-C3-S4 66°; O2-C3-S4-H14 58°	8.28

**CO[C@]1(S)CCS1**

conformer	shape	relative energy (kJ/mol)
1	C1-O2-C3-S4 -66°; O2-C3-S4-H11 -57°	0.00
2	C1-O2-C3-S4 -64°; O2-C3-S4-H11 -45°	3.11
3	C1-O2-C3-S4 -67°; O2-C3-S4-H11 168°	4.87
4	C1-O2-C3-S4 -66°; O2-C3-S4-H11 96°	5.67
5	C1-O2-C3-S4 65°; O2-C3-S4-H11 68°	14.15

**CO[C@]1(S)Cc2cc(C)[nH]c2C1**

conformer	shape	relative energy (kJ/mol)
1	C1-O2-C3-S4 63°; O2-C3-S4-H16 62°	0.00
2	C1-O2-C3-S4 63°; O2-C3-S4-H16 -86°	2.93
3	C1-O2-C3-S4 68°; O2-C3-S4-H16 56°	4.49
4	C1-O2-C3-S4 69°; O2-C3-S4-H16 -168°	4.74
5	C1-O2-C3-S4 -55°; O2-C3-S4-H16 78°	9.64

**CO[C@]1(S)SCCc2cnncc21**

conformer	shape	relative energy (kJ/mol)
1	C1-O2-C3-S4 57°; O2-C3-S4-H17 177°	0.00
2	C1-O2-C3-S4 63°; O2-C3-S4-H17 62°	0.10
3	C1-O2-C3-S4 -177°; O2-C3-S4-H17 -63°	1.98
4	C1-O2-C3-S4 175°; O2-C3-S4-H17 179°	6.32
5	C1-O2-C3-S4 60°; O2-C3-S4-H17 -171°	6.50

**CO[C@]1(S)c2nonc2S[C@H]1NC(C)=O**

conformer	shape	relative energy (kJ/mol)
1	C1-O2-C3-S4 62°; O2-C3-S4-H19 -104°; S10-C11-N12-C13 -108°; C11-N12-C13-C14 176°	0.00
2	C1-O2-C3-S4 61°; O2-C3-S4-H19 -100°; S10-C11-N12-C13 -110°; C11-N12-C13-C14 178°	0.12
3	C1-O2-C3-S4 60°; O2-C3-S4-H19 57°; S10-C11-N12-C13 -133°; C11-N12-C13-C14 7°	5.99
4	C1-O2-C3-S4 73°; O2-C3-S4-H19 -159°; S10-C11-N12-C13 67°; C11-N12-C13-C14 180°	7.83

**CO[C@]1(S)c2nonc2S[C@@H]1NC(C)=O**

conformer	shape	relative energy (kJ/mol)
1	C1-O2-C3-S4 64°; O2-C3-S4-H19 67°; S10-C11-N12-C13 96°; C11-N12-C13-C14 -180°	0.00
2	C1-O2-C3-S4 64°; O2-C3-S4-H19 -97°; S10-C11-N12-C13 91°; C11-N12-C13-C14 -177°	2.28
3	C1-O2-C3-S4 64°; O2-C3-S4-H19 -96°; S10-C11-N12-C13 91°; C11-N12-C13-C14 180°	2.49
4	C1-O2-C3-S4 -54°; O2-C3-S4-H19 -69°; S10-C11-N12-C13 117°; C11-N12-C13-C14 179°	12.56
5	C1-O2-C3-S4 64°; O2-C3-S4-H19 -104°; S10-C11-N12-C13 90°; C11-N12-C13-C14 8°	12.65